Conformers of N[C@H]1CO[C@@H](O)C1 (computed, gas phase, atoms numbered as in the SMILES, hydrogens last, ±0.4 kJ/mol)

conformer: shape, energy above the lowest (kJ/mol)
1: H8-N1-C2-C3 -180°; O4-C5-O6-H14 69°; hydrogen bond O6-H···N1 2.08 Å, 0.00
2: H8-N1-C2-C3 -67°; O4-C5-O6-H14 -57°, 4.80
3: H8-N1-C2-C3 65°; O4-C5-O6-H14 -59°, 9.68
4: H8-N1-C2-C3 -169°; O4-C5-O6-H14 -60°, 12.37